**Conformers of C#C[C@H]1C[C@](C)([Si](C)(C)C)[C@H](C#N)CS1 (calculated, isolated molecules, atoms numbered as in the SMILES, hydrogens last, from a machine-learned potential, ±0.1 kcal/mol)**

conformer: shape | relative energy (kcal/mol)
1: C4-C5-Si7-C8 81°; C2 on C3 axial; C6 on C5 axial; Si7 on C5 equatorial; C12 on C11 axial | 0.00
2: C4-C5-Si7-C8 -169° | 3.04
3: C4-C5-Si7-C8 180° | 4.95
4: C4-C5-Si7-C8 72° | 5.13